# Bond dissociation enthalpies, computed (isolated molecules, 298.15 K, from a machine-learned potential, ±0.5 kcal/mol)

## Nc1cc(F)ccn1

| bond | radicals formed | bond dissociation enthalpy (kcal/mol) |
| --- | --- | --- |
| C-F | Nc1c[c]ccn1 + [F] | 126.7 |
| C-H | Nc1cc(F)[c]cn1 + [H] | 117.0 |
| C-H | Nc1[c]c(F)ccn1 + [H] | 115.6 |
| C-H | Nc1cc(F)c[c]n1 + [H] | 107.8 |
| C-N | [NH2] + Fc1c[c]ncc1 | 105.9 |
| N-H | [NH]c1cc(F)ccn1 + [H] | 96.3 |

## Nc1cc(S)ccn1

| bond | radicals formed | bond dissociation enthalpy (kcal/mol) |
| --- | --- | --- |
| C-H | Nc1cc(S)[c]cn1 + [H] | 114.8 |
| C-H | Nc1[c]c(S)ccn1 + [H] | 113.2 |
| C-H | Nc1cc(S)c[c]n1 + [H] | 107.4 |
| C-N | [NH2] + Sc1c[c]ncc1 | 105.3 |
| N-H | [NH]c1cc(S)ccn1 + [H] | 95.6 |
| C-S | Nc1c[c]ccn1 + [SH] | 88.0 |
| S-H | Nc1cc([S])ccn1 + [H] | 84.0 |